Computed binding of pairs of molecules (isolated molecules, best geometry found, against the relaxed molecules far apart, from a machine-learned potential, ±0.4 kJ/mol):

pair,interaction energy (kJ/mol)
C[N+](=O)[O-] with CCCC,-11.1
O=C[C@@H]1N[C@@H]1F with S,-13.9
CC=C=CBr with c1cc[nH]c1,-27.1
O=C[O-] with OC=O,-131.6
CC(=O)O with C,-7.1
CC/C=N/N with CC(N)=O,-40.5